## Calculated reaction enthalpies from bond strengths (isolated molecules, 298.15 K, bond dissociation enthalpies in kcal/mol, machine-learned potential, ±0.5 kcal/mol)

C=Cc1cscc1C=O + C → C=CC + O=Cc1ccsc1; broken C-C in C=Cc1cscc1C=O 118.8, C-H in C 104.7; formed C-C in C=CC 101.1, C-H in O=Cc1ccsc1 116.8; ΔH 223.5 - 217.9 = 5.6 kcal/mol